Computed conformers (gas phase, atoms numbered as in the SMILES, hydrogens last, ±0.1 kcal/mol)

COC(=O)c1cc(C(C)C)[nH]n1:

conformer,shape,energy above the lowest (kcal/mol)
1,C1-O2-C3-O4 0°; O2-C3-C5-C6 -180°; C6-C7-C8-C9 107°,0.00
2,C1-O2-C3-O4 0°; O2-C3-C5-C6 180°; C6-C7-C8-C9 -117°,0.32
3,C1-O2-C3-O4 0°; O2-C3-C5-C6 0°; C6-C7-C8-C9 -74°,1.00
4,C1-O2-C3-O4 0°; O2-C3-C5-C6 1°; C6-C7-C8-C9 -62°,1.04
5,C1-O2-C3-O4 0°; O2-C3-C5-C6 -1°; C6-C7-C8-C9 -118°,1.11

COC(=O)c1cc(F)n[nH]1:

conformer,shape,energy above the lowest (kcal/mol)
1,C1-O2-C3-O4 0°; O2-C3-C5-C6 0°,0.00
2,C1-O2-C3-O4 0°; O2-C3-C5-C6 180°,0.92

COC(=O)c1cc(OC(C)=O)[nH]n1:

conformer,shape,energy above the lowest (kcal/mol)
1,C1-O2-C3-O4 0°; O2-C3-C5-C6 -179°; C6-C7-O8-C9 179°; C7-O8-C9-C10 -180°; hydrogen bond N12-H···O11 2.07 Å,0.00
2,C1-O2-C3-O4 0°; O2-C3-C5-C6 0°; C6-C7-O8-C9 179°; C7-O8-C9-C10 180°; hydrogen bond N12-H···O11 2.07 Å,0.87
3,C1-O2-C3-O4 0°; O2-C3-C5-C6 179°; C6-C7-O8-C9 1°; C7-O8-C9-C10 -180°,1.82
4,C1-O2-C3-O4 0°; O2-C3-C5-C6 0°; C6-C7-O8-C9 1°; C7-O8-C9-C10 180°,2.37

COC(=O)c1cc(P(C)C)[nH]n1:

conformer,shape,energy above the lowest (kcal/mol)
1,C1-O2-C3-O4 0°; O2-C3-C5-C6 -178°; C6-C7-P8-C9 49°,0.00
2,C1-O2-C3-O4 0°; O2-C3-C5-C6 -1°; C6-C7-P8-C9 51°,0.82
3,C1-O2-C3-O4 0°; O2-C3-C5-C6 0°; C6-C7-P8-C9 -129°,1.91

COC(=O)c1cc([S@](C)=O)[nH]n1:

conformer,shape,energy above the lowest (kcal/mol)
1,C1-O2-C3-O4 0°; O2-C3-C5-C6 -178°; C6-C7-S8-C9 -71°,0.00
2,C1-O2-C3-O4 0°; O2-C3-C5-C6 1°; C6-C7-S8-C9 -71°,0.95
3,C1-O2-C3-O4 0°; O2-C3-C5-C6 -178°; C6-C7-S8-C9 60°,3.70
4,C1-O2-C3-O4 0°; O2-C3-C5-C6 1°; C6-C7-S8-C9 57°,4.34
5,C1-O2-C3-O4 -170°; O2-C3-C5-C6 -164°; C6-C7-S8-C9 -68°,7.34

COC(=O)c1ccn[nH]1:

conformer,shape,energy above the lowest (kcal/mol)
1,C1-O2-C3-O4 0°; O2-C3-C5-C6 0°,0.00
2,C1-O2-C3-O4 0°; O2-C3-C5-C6 180°,0.87